Calculated bonds broken and formed (isolated molecules, 298.15 K, bond dissociation enthalpies in kJ/mol, ±2 kJ/mol)

c1ccc([SiH2]CC2CC2)cc1 + [H][H] (hydrogen) -> c1ccccc1 (benzene) + [SiH3]CC1CC1; broken C-Si in c1ccc([SiH2]CC2CC2)cc1 419.4, H-H in [H][H] (hydrogen) 435.4; formed C-H in c1ccccc1 (benzene) 471.0, Si-H in [SiH3]CC1CC1 386.9; ΔH 854.8 - 857.9 = -3.1 kJ/mol